## Calculated geometry (gas phase, Å, at the energy minimum)

18
C6H8FN2P
N 0.5136 1.3488 -2.6235
C -0.1974 0.0859 -0.6765
C -0.5466 1.3885 1.7750
H 1.9819 -1.5398 -2.6829
P -1.3004 0.0410 0.7792
H 0.5291 1.2592 1.8909
H -0.7502 2.3483 1.3070
C 1.3352 -0.7627 -2.3012
H -1.0579 -1.4422 2.6463
F -0.9410 2.2449 -1.2007
N 1.2968 0.3407 -3.0318
C 0.6124 -0.9420 -1.1174
H 0.6995 -1.8690 -0.5698
H -0.8624 -2.3304 1.1433
C -0.1782 1.2006 -1.5284
H 0.4822 -1.3466 1.7742
C -0.6004 -1.4076 1.6581
H -1.0162 1.3822 2.7580

Structure: CP(C)c1ccnnc1F